**Calculated geometry (gas phase, Å, at the energy minimum)**

15
C6H3F4NO
H -0.2337 2.3776 2.5533
N -0.7989 1.9922 0.6159
C -0.4389 -1.7100 -1.7217
O 0.4080 -0.6616 -1.5769
H -1.2049 1.4121 -1.3297
F -0.3990 -2.5357 -0.6809
F -0.0785 -2.3639 -2.8048
C -0.0853 1.7171 1.7100
C 0.9600 -0.1581 0.7089
C -0.6356 1.1921 -0.4366
F -1.7027 -1.3126 -1.8613
C 0.8103 0.6595 1.8116
H 1.3738 0.4703 2.7121
C 0.2239 0.1033 -0.4361
F 1.8014 -1.1824 0.7361
SMILES: Fc1ccncc1OC(F)(F)F

18
C7H5F3N2S
H -0.3336 0.9094 -3.0411
N -1.7170 -0.3805 1.8648
H 0.4081 -2.7594 2.9467
F -0.3204 2.8482 -2.5813
C 0.0210 -1.9689 2.3200
S -1.3917 1.2992 -0.2370
C 0.8824 -0.1223 -0.7229
C -1.2077 -1.3783 2.5967
C 0.2826 1.2610 -0.9726
C 0.2297 1.6163 -2.4389
C -0.9580 -0.0069 0.8459
H -1.8011 -1.7135 3.4361
N 0.7706 -1.5962 1.2753
F 0.5092 -0.9834 -1.7526
H 1.9690 -0.0998 -0.6998
C 0.2639 -0.6187 0.5433
H 0.8936 2.0111 -0.4694
F 1.4994 1.6828 -2.9132
SMILES: FC(F)[C@H]1Sc2nccnc2[C@H]1F

16
C5H8N2O
C 2.2353 0.5582 1.6462
N 0.0497 0.0079 0.0343
C -0.9748 -0.2114 -0.7080
H 2.9892 0.9862 2.2971
H -0.5358 1.9630 0.3667
N 0.1612 1.2532 0.5561
H -0.4160 -2.2585 -1.0888
H -2.3481 -2.7765 -2.5216
O 1.2540 2.7474 1.8115
C 1.2087 1.6176 1.3697
H 2.6851 0.2159 0.7168
C -1.1709 -1.5145 -1.3057
H -2.9747 -1.0525 -2.3004
C -2.2209 -1.7980 -2.0850
H -1.7143 0.5682 -0.9056
H 1.7721 -0.3063 2.1166
SMILES: C=C/C=N/NC(C)=O

38
C14H20N2O2
H 3.8818 -0.7741 1.0524
C 2.2237 0.5543 1.6042
C 2.0924 -0.9444 -0.1991
C -2.1338 0.4072 1.0225
C -2.0318 1.7737 0.8732
H -0.9287 -0.1170 -1.3525
C -1.1659 -0.4104 1.8251
H -0.9053 1.9905 -2.1704
H 0.6501 2.7018 -2.6533
H -0.2477 -2.3081 -1.9672
H 2.5634 -0.2381 -0.8888
C -2.9773 2.4074 0.0692
O 0.7599 0.7594 -2.1216
C -0.1756 -1.2073 0.9684
H -1.2344 2.3311 1.3442
H 2.9385 1.3651 1.4757
C -3.2037 -0.1926 0.3483
O 1.0763 0.8699 0.7808
H 1.3662 -2.9818 -0.3577
H -2.9486 3.4767 -0.0905
H -3.3718 -1.2609 0.4215
N -3.9621 1.7761 -0.5628
H 2.5605 -2.5766 -1.5847
C 0.7365 -0.3238 0.0916
H -0.6155 0.2483 2.4948
C 0.1580 -0.2424 -1.3331
H 0.3086 2.4033 -0.9331
H -1.7257 -1.1161 2.4418
C 0.1653 2.0326 -1.9480
C 1.7333 -2.1805 -1.0000
H 0.4281 -1.8169 1.6433
C 2.7979 -0.8084 1.1343
N -4.0778 0.4540 -0.4143
H 1.9156 0.5246 2.6511
C 0.5941 -1.6205 -1.9075
H 2.5370 -1.6067 1.8280
H 0.9456 -1.4434 -2.9217
H -0.7273 -1.9060 0.3360
SMILES: CO[C@H]1CC[C@@H]2CCO[C@]21CCc1ccnnc1